# Electron affinities of radicals (computed, gas phase, 298.15 K, ±0.5 kcal/mol)

radical,anion,electron affinity (kcal/mol)
[NH]CNC(=O)NCC1CC1,[NH-]CNC(=O)NCC1CC1,42.8
NC[N]C(=O)NCC1CC1,NC[N-]C(=O)NCC1CC1,59.4
NCNC(=O)[N]CC1CC1,NCNC(=O)[N-]CC1CC1,59.4